Electron affinities of radicals (calculated, gas phase, 298.15 K, from a machine-learned potential, ±0.02 eV)

radical: anion; electron affinity (eV)
- [C]#CC1CC(C(=O)O)CCC1=O: [C-]#CC1CC(C(=O)O)CCC1=O; 3.505
- C#C[C]1CC(C(=O)O)CCC1=O: C#C[C-]1CC(C(=O)O)CCC1=O; 2.181
- C#CC1C[C](C(=O)O)CCC1=O: C#CC1C[C-](C(=O)O)CCC1=O; 2.121
- C#CC1CC(C([O])=O)CCC1=O: C#CC1CC(C(=O)[O-])CCC1=O; 3.742
- C#CC1CC(C(=O)O)C[CH]C1=O: C#CC1CC(C(=O)O)C[CH-]C1=O; 1.897
- [C]#CC1CC(C(C)(C)C)CCC1=O: [C-]#CC1CC(C(C)(C)C)CCC1=O; 3.330
- C#C[C]1CC(C(C)(C)C)CCC1=O: C#C[C-]1CC(C(C)(C)C)CCC1=O; 1.970
- C#CC1CC(C(C)(C)C)C[CH]C1=O: C#CC1CC(C(C)(C)C)C[CH-]C1=O; 1.836
- [C]#CC1CC(C(C)C)CCC1=O: [C-]#CC1CC(C(C)C)CCC1=O; 3.319
- C#C[C]1CC(C(C)C)CCC1=O: C#C[C-]1CC(C(C)C)CCC1=O; 1.967
- C#CC1CC(C(C)C)C[CH]C1=O: C#CC1CC(C(C)C)C[CH-]C1=O; 1.835